Conformers (computed, gas phase, atoms numbered as in the SMILES, hydrogens last, ±0.1 kcal/mol)

N#Cc1ccc(/C(=C/C(N)=O)C2CC2)cc1

conformer: shape | relative energy (kcal/mol)
1: C5-C6-C7-C8 -85°; C7-C8-C9-N10 -179°; C8-C9-N10-H20 -176°; C6-C7-C12-C13 -36° | 0.00
2: C5-C6-C7-C8 -29°; C7-C8-C9-N10 57°; C8-C9-N10-H20 -175°; C6-C7-C12-C13 -132° | 2.00
3: C5-C6-C7-C8 85°; C7-C8-C9-N10 42°; C8-C9-N10-H20 170°; C6-C7-C12-C13 -21° | 2.33
4: C5-C6-C7-C8 31°; C7-C8-C9-N10 62°; C8-C9-N10-H20 -12°; C6-C7-C12-C13 -152° | 2.35

CC/C=C/N(C)C[SiH3]

1: C1-C2-C3-C4 -114°; C3-C4-N5-C6 143°; C4-N5-C7-Si8 -84° | 0.00
2: C1-C2-C3-C4 122°; C3-C4-N5-C6 143°; C4-N5-C7-Si8 -84° | 0.01
3: C1-C2-C3-C4 121°; C3-C4-N5-C6 8°; C4-N5-C7-Si8 -71° | 0.06
4: C1-C2-C3-C4 -113°; C3-C4-N5-C6 8°; C4-N5-C7-Si8 -72° | 0.13
5: C1-C2-C3-C4 -3°; C3-C4-N5-C6 -153°; C4-N5-C7-Si8 -71° | 0.95

CC/C=C\N(C)C[SiH3]

1: C1-C2-C3-C4 139°; C3-C4-N5-C6 -168°; C4-N5-C7-Si8 -147° | 0.00
2: C1-C2-C3-C4 -114°; C3-C4-N5-C6 -169°; C4-N5-C7-Si8 -147° | 0.34
3: C1-C2-C3-C4 -154°; C3-C4-N5-C6 178°; C4-N5-C7-Si8 -48° | 0.78
4: C1-C2-C3-C4 145°; C3-C4-N5-C6 -1°; C4-N5-C7-Si8 73° | 1.63